## Computed bond strengths (isolated molecules, 298.15 K, some bonds left out, ±2 kJ/mol)

### C#CCCCOS(=O)(=O)O

bond: radicals formed, bond dissociation enthalpy (kJ/mol)
- C-C: C#C[CH2] + [CH2]COS(=O)(=O)O, 337.5
- O-S: C#CCCC[O] + O=[S](=O)O, 357.3
- C-H: C#C[CH]CCOS(=O)(=O)O + [H], 373.5
- C-O: C#CCC[CH2] + [O]S(=O)(=O)O, 384.4
- O-S: C#CCCCO[S](=O)=O + [OH], 391.0
- C-C: C#CC[CH2] + [CH2]OS(=O)(=O)O, 393.3
- C-H: C#CCC[CH]OS(=O)(=O)O + [H], 412.6
- C-H: C#CC[CH]COS(=O)(=O)O + [H], 418.4
- O-H: C#CCCCOS([O])(=O)=O + [H], 456.6
- C-C: [C]#C + [CH2]CCOS(=O)(=O)O, 527.7
- C-H: [C]#CCCCOS(=O)(=O)O + [H], 557.9

### Cc1ccc(C=NOC(=O)CP(C)C)cc1

- N-O: Cc1ccc(C=[N])cc1 + CP(C)CC([O])=O, 216.5
- C-P: [CH2]C(=O)ON=Cc1ccc(C)cc1 + C[P]C, 298.0
- C-O: Cc1ccc(C=N[O])cc1 + CP(C)C[C]=O, 302.6
- C-P: C[P]CC(=O)ON=Cc1ccc(C)cc1 + [CH3], 314.0
- C-C: Cc1ccc(C=NO[C]=O)cc1 + [CH2]P(C)C, 368.5
- C-H: [CH2]c1ccc(C=NOC(=O)CP(C)C)cc1 + [H], 369.3
- C-H: Cc1ccc(C=NOC(=O)[CH]P(C)C)cc1 + [H], 381.6
- C-H: [CH2]P(C)CC(=O)ON=Cc1ccc(C)cc1 + [H], 409.5
- C-C: [CH3] + CP(C)CC(=O)ON=Cc1cc[c]cc1, 434.2
- C-H: Cc1[c]cc(C=NOC(=O)CP(C)C)cc1 + [H], 471.5
- C-H: Cc1c[c]c(C=NOC(=O)CP(C)C)cc1 + [H], 472.8
- C-C: Cc1cc[c]cc1 + [CH]=NOC(=O)CP(C)C, 473.2